**Computed enthalpies of isomers (gas phase, 298.15 K)**

C10H13BO5 (±3 kJ/mol):

| isomer | ΔH relative to the lowest isomer listed (kJ/mol) |
| --- | --- |
| C#C[C@H]1CC[C@@]1(C(C)=O)C(=O)OCB(O)O | 261.7 |
| C=COc1ccc(CCO)c(B(O)O)c1O | 126.4 |
| O=C(COc1ccccc1)C[C@H](O)B(O)O | 104.4 |
| COc1ccc(CC(=O)[C@H](O)B(O)O)cc1 | 88.5 |
| COc1ccc([C@H](O)C(=O)CB(O)O)cc1 | 84.9 |
| COc1ccc(COC(=O)CB(O)O)cc1 | 37.4 |
| CC(=O)O[C@H](CB(O)O)Oc1ccccc1 | 13.8 |
| Cc1ccc(COC(=O)OCB(O)O)cc1 | 13.0 |
| COc1ccc(C[C@H](B(O)O)C(=O)O)cc1 | 9.8 |
| CCOc1cc(C)c(C(=O)O)c(B(O)O)c1 | 0.0 |

C8H17O2P (±0.9 kJ/mol):

| isomer | ΔH relative to the lowest isomer listed (kJ/mol) |
| --- | --- |
| CO[C@H]1CO[C@@H](P(C)C)[C@H]1C | 10.5 |
| CO[C@H]1CO[C@H](P(C)C)[C@@H]1C | 5.5 |
| CO[C@H]1CO[C@@H](P(C)C)[C@@H]1C | 1.2 |
| CO[C@H]1CO[C@H](P(C)C)[C@H]1C | 0.0 |

C7H5N7O4S (±3 kJ/mol):

| isomer | ΔH relative to the lowest isomer listed (kJ/mol) |
| --- | --- |
| O=[N+]([O-])c1cc(NS(=O)(=O)c2cccnn2)nnn1 | 106.1 |
| O=[N+]([O-])[C@]1(S(=O)(=O)c2nnc3cncnc3n2)CN1 | 100.5 |
| COC(=O)c1nn(/C=N/c2nnns2)cc1[N+](=O)[O-] | 0.0 |

C9H22OSi2 (±0.9 kJ/mol):

| isomer | ΔH relative to the lowest isomer listed (kJ/mol) |
| --- | --- |
| C[Si](C)(C)/C=C(\O)C[Si](C)(C)C | 0.7 |
| C[Si](C)(C)/C=C(/O)C[Si](C)(C)C | 0.0 |

C7H16O2Si (±1.9 kJ/mol):

| isomer | ΔH relative to the lowest isomer listed (kJ/mol) |
| --- | --- |
| CC(=O)O[C@H]([SiH3])CC(C)C | 126.1 |
| CC(=O)O[C@H](C[SiH3])C(C)C | 101.3 |
| CC(=O)O[C@H](C)[Si](C)(C)C | 0.0 |

C7H10F3N (±0.9 kJ/mol):

| isomer | ΔH relative to the lowest isomer listed (kJ/mol) |
| --- | --- |
| C=C[C@H](C)N/C=C\C(F)(F)F | 7.3 |
| C=C[C@H](C)N/C=C/C(F)(F)F | 0.0 |

C6H11NO3S (±0.9 kJ/mol):

| isomer | ΔH relative to the lowest isomer listed (kJ/mol) |
| --- | --- |
| C/N=C(/CS(C)(=O)=O)C(C)=O | 19.3 |
| C/N=C(\CS(C)(=O)=O)C(C)=O | 0.0 |

C11H11NO2 (±3 kJ/mol):

| isomer | ΔH relative to the lowest isomer listed (kJ/mol) |
| --- | --- |
| COC/C(O)=C/c1ccc(C#N)cc1 | 40.5 |
| Nc1ccc(/C=C/C(C=O)C=O)cc1 | 38.9 |
| C=C/C=C(\N)C(=O)Oc1ccccc1 | 0.0 |